**Computed conformers (gas phase, atoms numbered as in the SMILES, hydrogens last, machine-learned potential, ±0.4 kJ/mol)**

CC(C)(C)[C@@H]1NC(=O)[C@@H]1B(O)O

conformer  shape                                                                                                          relative energy (kJ/mol)
1          C1-C2-C5-N6 57°; C7-C9-B10-O11 22°; C9-B10-O11-H25 -4°; C9-B10-O12-H26 -175°; hydrogen bond O11-H···O8 2.05 Å  0.0
2          C1-C2-C5-N6 59°; C7-C9-B10-O11 15°; C9-B10-O11-H25 0°; C9-B10-O12-H26 -1°; hydrogen bond O11-H···O8 2.08 Å     16.7

CC(C)(C)[C@@H]1NC(=O)[C@H]1B(O)O

conformer  shape                                                                                                         relative energy (kJ/mol)
1          C1-C2-C5-N6 51°; C7-C9-B10-O11 151°; C9-B10-O11-H25 179°; C9-B10-O12-H26 4°; hydrogen bond O12-H···O8 2.17 Å  0.0
2          C1-C2-C5-N6 173°; C7-C9-B10-O11 152°; C9-B10-O11-H25 0°; C9-B10-O12-H26 4°; hydrogen bond O12-H···O8 2.17 Å   11.6
3          C1-C2-C5-N6 173°; C7-C9-B10-O11 146°; C9-B10-O11-H25 0°; C9-B10-O12-H26 -178°                                 26.0

O=Cc1coc(OCCCNc2ccc(CCC3CCCC3)s2)c1

conformer  shape                                                                                          relative energy (kJ/mol)
1          O1-C2-C3-C4 -179°; O5-C6-O7-C8 178°; C6-O7-C8-C9 -81°; O7-C8-C9-C10 180°; C8-C9-C10-N11 -48°   0.0
2          O1-C2-C3-C4 -180°; O5-C6-O7-C8 -179°; C6-O7-C8-C9 175°; O7-C8-C9-C10 -54°; C8-C9-C10-N11 -48°  6.1
3          O1-C2-C3-C4 179°; O5-C6-O7-C8 179°; C6-O7-C8-C9 180°; O7-C8-C9-C10 62°; C8-C9-C10-N11 177°     9.6
4          O1-C2-C3-C4 180°; O5-C6-O7-C8 178°; C6-O7-C8-C9 180°; O7-C8-C9-C10 62°; C8-C9-C10-N11 177°     9.6
5          O1-C2-C3-C4 179°; O5-C6-O7-C8 178°; C6-O7-C8-C9 177°; O7-C8-C9-C10 -64°; C8-C9-C10-N11 -175°   10.7

C=C[C@@H](NC(C)=O)OC/C=C/Cl

conformer  shape                                                                                         relative energy (kJ/mol)
1          C1-C2-C3-N4 -122°; C2-C3-N4-C5 -138°; C3-N4-C5-C6 -179°; C2-C3-O8-C9 169°; C3-O8-C9-C10 179°  0.0
2          C1-C2-C3-N4 113°; C2-C3-N4-C5 -139°; C3-N4-C5-C6 176°; C2-C3-O8-C9 170°; C3-O8-C9-C10 -178°   2.2
3          C1-C2-C3-N4 113°; C2-C3-N4-C5 -136°; C3-N4-C5-C6 174°; C2-C3-O8-C9 161°; C3-O8-C9-C10 -82°    3.4
4          C1-C2-C3-N4 110°; C2-C3-N4-C5 -138°; C3-N4-C5-C6 177°; C2-C3-O8-C9 171°; C3-O8-C9-C10 180°    4.4
5          C1-C2-C3-N4 -122°; C2-C3-N4-C5 -148°; C3-N4-C5-C6 -171°; C2-C3-O8-C9 108°; C3-O8-C9-C10 85°   7.0

C=C[C@@H](NC(C)=O)OC/C=C\Cl

conformer  shape                                                                                         relative energy (kJ/mol)
1          C1-C2-C3-N4 130°; C2-C3-N4-C5 -161°; C3-N4-C5-C6 -169°; C2-C3-O8-C9 80°; C3-O8-C9-C10 66°     0.0
2          C1-C2-C3-N4 129°; C2-C3-N4-C5 -159°; C3-N4-C5-C6 -172°; C2-C3-O8-C9 81°; C3-O8-C9-C10 68°     0.1
3          C1-C2-C3-N4 -115°; C2-C3-N4-C5 -157°; C3-N4-C5-C6 -171°; C2-C3-O8-C9 89°; C3-O8-C9-C10 -179°  2.5
4          C1-C2-C3-N4 16°; C2-C3-N4-C5 -167°; C3-N4-C5-C6 19°; C2-C3-O8-C9 -68°; C3-O8-C9-C10 -91°      5.9
5          C1-C2-C3-N4 116°; C2-C3-N4-C5 -163°; C3-N4-C5-C6 -175°; C2-C3-O8-C9 121°; C3-O8-C9-C10 -75°   6.5

C[C@@H](O)C[C@@H]1C[C@@](N)(C(F)(F)F)[C@H](Cl)N1

conformer  shape                                                                                                                        relative energy (kJ/mol)
1          C1-C2-O3-H20 59°; C1-C2-C4-C5 171°; C2-C4-C5-C6 177°; C6-C7-N8-H26 56°; C6-C7-C9-F10 -79°; hydrogen bond N15-H···O3 2.08 Å   0.0
2          C1-C2-O3-H20 62°; C1-C2-C4-C5 171°; C2-C4-C5-C6 178°; C6-C7-N8-H26 -165°; C6-C7-C9-F10 47°; hydrogen bond N15-H···O3 2.10 Å  7.7
3          C1-C2-O3-H20 -149°; C1-C2-C4-C5 -176°; C2-C4-C5-C6 80°; C6-C7-N8-H26 -55°; C6-C7-C9-F10 -177°                                11.4
4          C1-C2-O3-H20 -55°; C1-C2-C4-C5 179°; C2-C4-C5-C6 -66°; C6-C7-N8-H26 -57°; C6-C7-C9-F10 -177°                                 15.5
5          C1-C2-O3-H20 180°; C1-C2-C4-C5 63°; C2-C4-C5-C6 176°; C6-C7-N8-H26 -58°; C6-C7-C9-F10 -56°                                   17.0